Deprotonation enthalpies (calculated, gas phase, 298.15 K, from a machine-learned potential, ±0.03 eV)

**COC(Cc1ccc(C)cc1)=NCN**

ion formed: atom; deprotonation enthalpy (eV)
COC(Cc1ccc(C)cc1)=NC[NH-]: N; 16.692

**COC(Cc1ccc(F)cc1)=NCCC(C)=O**

COC(Cc1ccc(F)cc1)=NC[CH-]C(C)=O: C; 15.342
[CH2-]C(=O)CCN=C(Cc1ccc(F)cc1)OC: C; 15.474

**COC(Cc1ccc(N)cc1)=NCC(C)=O**

COC(Cc1ccc(N)cc1)=N[CH-]C(C)=O: C; 15.478
COC(Cc1ccc([NH-])cc1)=NCC(C)=O: N; 15.599
[CH2-]C(=O)CN=C(Cc1ccc(N)cc1)OC: C; 15.670

**COC(Cc1ccc(N)cc1)=NCC1CCC1**

COC(Cc1ccc([NH-])cc1)=NCC1CCC1: N; 15.723

**COC(Cc1ccc(N)cc1)=NCNC(C)=O**

COC(Cc1ccc([NH-])cc1)=NCNC(C)=O: N; 15.386
COC(Cc1ccc(N)cc1)=NC[N-]C(C)=O: N; 15.388
[CH2-]C(=O)NCN=C(Cc1ccc(N)cc1)OC: C; 16.050